Acidities (calculated, gas phase, 298.15 K, ±2 kJ/mol)

CS(=O)(=O)CNC(=O)c1cccc(Br)c1

| ion formed | atom | deprotonation enthalpy (kJ/mol) |
| --- | --- | --- |
| CS(=O)(=O)C[N-]C(=O)c1cccc(Br)c1 | N | 1389.2 |
| CS(=O)(=O)[CH-]NC(=O)c1cccc(Br)c1 | C | 1486.9 |
| [CH2-]S(=O)(=O)CNC(=O)c1cccc(Br)c1 | C | 1489.6 |

CC(C)C1CCN(F)C(=O)C1

| ion formed | atom | deprotonation enthalpy (kJ/mol) |
| --- | --- | --- |
| CC(C)C1[CH-]C(=O)N(F)CC1 | C | 1521.2 |